Enthalpies of homolysis, calculated (isolated molecules, 298.15 K, some bonds left out, ±0.5 kcal/mol)

**COC(=O)C=COCC=O**

bond  radicals formed            enthalpy of homolysis (kcal/mol)
C-O   COC(=O)C=C[O] + [CH2]C=O   58.0
C-C   [CH2]OC=CC(=O)OC + [CH]=O  80.0
C-H   COC(=O)C=CO[CH]C=O + [H]   87.5
C-O   [CH3] + [O]C(=O)C=COCC=O   88.2
C-H   COC(=O)C=COC[C]=O + [H]    90.2
C-H   [CH2]OC(=O)C=COCC=O + [H]  99.0
C-O   C[O] + O=[C]C=COCC=O       99.3
C-O   [CH]=CC(=O)OC + [O]CC=O    103.7
C-C   CO[C]=O + [CH]=COCC=O      108.4
C-H   COC(=O)C=[C]OCC=O + [H]    111.2
C-H   COC(=O)[C]=COCC=O + [H]    114.0

**COC(=O)C=COCCO**

bond  radicals formed            enthalpy of homolysis (kcal/mol)
C-O   COC(=O)C=C[O] + [CH2]CO    69.4
C-C   [CH2]OC=CC(=O)OC + [CH2]O  87.5
C-O   [CH3] + [O]C(=O)C=COCCO    87.7
C-O   [CH2]COC=CC(=O)OC + [OH]   95.6
C-H   COC(=O)C=COC[CH]O + [H]    96.5
C-H   COC(=O)C=CO[CH]CO + [H]    98.8
C-H   [CH2]OC(=O)C=COCCO + [H]   98.9
C-O   C[O] + O=[C]C=COCCO        98.9
C-O   [CH]=CC(=O)OC + [O]CCO     104.7
O-H   COC(=O)C=COCC[O] + [H]     107.3
C-H   COC(=O)C=[C]OCCO + [H]     107.8
C-C   CO[C]=O + [CH]=COCCO       109.0
C-H   COC(=O)[C]=COCCO + [H]     114.0

**COC(=O)COC=CC(C)C**

bond  radicals formed              enthalpy of homolysis (kcal/mol)
C-O   [CH2]C(=O)OC + CC(C)C=C[O]   55.3
C-C   C[CH]C=COCC(=O)OC + [CH3]    74.9
C-H   COC(=O)COC=C[C](C)C + [H]    84.3
C-C   CO[C]=O + [CH2]OC=CC(C)C     88.8
C-H   COC(=O)[CH]OC=CC(C)C + [H]   89.4
C-O   C[O] + CC(C)C=COC[C]=O       99.6
C-H   [CH2]OC(=O)COC=CC(C)C + [H]  99.8
C-C   [CH]=COCC(=O)OC + C[CH]C     100.0
C-O   COC(=O)C[O] + [CH]=CC(C)C    100.9
C-H   [CH2]C(C)C=COCC(=O)OC + [H]  102.6
C-H   COC(=O)CO[C]=CC(C)C + [H]    108.8
C-H   COC(=O)COC=[C]C(C)C + [H]    109.5

**COC=CC1CCC1**

bond  radicals formed        enthalpy of homolysis (kcal/mol)
C-O   [CH3] + [O]C=CC1CCC1   60.1
C-H   COC=C[C]1CCC1 + [H]    85.5
C-H   [CH2]OC=CC1CCC1 + [H]  98.2
C-H   COC=CC1C[CH]C1 + [H]   100.3
C-O   C[O] + [CH]=CC1CCC1    100.5
C-H   COC=CC1[CH]CC1 + [H]   100.6
C-C   [CH]=COC + [CH]1CCC1   102.8
C-H   CO[C]=CC1CCC1 + [H]    109.7
C-H   COC=[C]C1CCC1 + [H]    109.7

**COC=CCC(C)=O**

bond  radicals formed         enthalpy of homolysis (kcal/mol)
C-O   [CH3] + CC(=O)CC=C[O]   60.1
C-C   [CH2]C=COC + C[C]=O     68.0
C-H   COC=C[CH]C(C)=O + [H]   78.1
C-C   COC=CC[C]=O + [CH3]     84.1
C-C   [CH]=COC + [CH2]C(C)=O  95.5
C-H   [CH2]C(=O)CC=COC + [H]  96.1
C-H   [CH2]OC=CCC(C)=O + [H]  97.6
C-O   C[O] + [CH]=CCC(C)=O    100.4
C-H   CO[C]=CCC(C)=O + [H]    109.3
C-H   COC=[C]CC(C)=O + [H]    110.5

**COC=CCl**

bond  radicals formed    enthalpy of homolysis (kcal/mol)
C-O   [CH3] + [O]C=CCl   58.5
C-Cl  [CH]=COC + [Cl]    93.5
C-H   [CH2]OC=CCl + [H]  98.0
C-O   C[O] + [CH]=CCl    99.3
C-H   CO[C]=CCl + [H]    108.6
C-H   COC=[C]Cl + [H]    109.9

**COC=CF**

bond  radicals formed   enthalpy of homolysis (kcal/mol)
C-O   [CH3] + [O]C=CF   58.0
C-H   [CH2]OC=CF + [H]  97.6
C-O   C[O] + [CH]=CF    98.8
C-H   CO[C]=CF + [H]    109.7
C-H   COC=[C]F + [H]    113.5
C-F   [CH]=COC + [F]    119.5

**COC=CNC(C)=O**

bond  radicals formed         enthalpy of homolysis (kcal/mol)
C-O   [CH3] + CC(=O)NC=C[O]   51.1
C-N   COC=C[NH] + C[C]=O      79.3
C-C   COC=CN[C]=O + [CH3]     89.2
N-H   COC=C[N]C(C)=O + [H]    90.0
C-H   [CH2]OC=CNC(C)=O + [H]  96.9
C-H   [CH2]C(=O)NC=COC + [H]  97.8
C-O   C[O] + [CH]=CNC(C)=O    100.3
C-N   [CH]=COC + CC([NH])=O   109.5
C-H   COC=[C]NC(C)=O + [H]    110.9
C-H   CO[C]=CNC(C)=O + [H]    111.3